## Reaction thermochemistry (computed, gas phase, 298.15 K, machine-learned potential, ±0.7 kcal/mol)

{"reaction": "COc1ncc(CN)cn1 + nitric acid (O[N+](=O)[O-]) ⇌ COc1ncc(CN)c([N+](=O)[O-])n1 + water (O)", "heat_of_reaction_kcal_per_mol": -27.1, "gibbs_energy_of_reaction_kcal_per_mol": -25.5}
{"reaction": "COc1ncc(CN)cn1 + chlorine (ClCl) ⇌ COc1ncc(CN)c(Cl)n1 + hydrogen chloride (Cl)", "heat_of_reaction_kcal_per_mol": -31.8, "gibbs_energy_of_reaction_kcal_per_mol": -31.0}
{"reaction": "COc1ncc(CN)cn1 + methane (C) ⇌ methylamine (CN) + COc1ncc(C)cn1", "heat_of_reaction_kcal_per_mol": 4.0, "gibbs_energy_of_reaction_kcal_per_mol": 1.6}
{"reaction": "COc1ncc(CN)cn1 + chlorine (ClCl) ⇌ NCc1cnc(OCCl)nc1 + hydrogen chloride (Cl)", "heat_of_reaction_kcal_per_mol": -29.2, "gibbs_energy_of_reaction_kcal_per_mol": -28.6}
{"reaction": "NCc1ccc(C(F)(F)F)nc1 + methane (C) ⇌ methylamine (CN) + Cc1ccc(C(F)(F)F)nc1", "heat_of_reaction_kcal_per_mol": 4.0, "gibbs_energy_of_reaction_kcal_per_mol": 1.6}
{"reaction": "NCc1ccc(C(F)(F)F)nc1 + chlorine (ClCl) ⇌ NC(Cl)c1ccc(C(F)(F)F)nc1 + hydrogen chloride (Cl)", "heat_of_reaction_kcal_per_mol": -32.9, "gibbs_energy_of_reaction_kcal_per_mol": -31.9}
{"reaction": "NCc1ccc(C(F)(F)F)nc1 + chlorine (ClCl) ⇌ NCc1ccc(C(F)(F)F)nc1Cl + hydrogen chloride (Cl)", "heat_of_reaction_kcal_per_mol": -30.7, "gibbs_energy_of_reaction_kcal_per_mol": -29.8}
{"reaction": "NCc1ccc(C(F)(F)F)nc1 + nitric acid (O[N+](=O)[O-]) ⇌ NCc1cnc(C(F)(F)F)c([N+](=O)[O-])c1 + water (O)", "heat_of_reaction_kcal_per_mol": -20.3, "gibbs_energy_of_reaction_kcal_per_mol": -18.6}